## Conformers, calculated (isolated molecules, atoms numbered as in the SMILES, hydrogens last, machine-learned potential, ±0.004 eV)

### O=C(O)[C@H]1CC[C@H](B(O)O)C1=O

conformer: shape, energy above the lowest (eV)
- 1: O1-C2-O3-H13 -2°; O1-C2-C4-C5 -34°; C6-C7-B8-O9 -151°; C7-B8-O9-H20 4°; C7-B8-O10-H21 179°; hydrogen bond O9-H···O12 1.99 Å, 0.000
- 2: O1-C2-O3-H13 2°; O1-C2-C4-C5 124°; C6-C7-B8-O9 29°; C7-B8-O9-H20 179°; C7-B8-O10-H21 4°; hydrogen bond O10-H···O12 1.99 Å, 0.030
- 3: O1-C2-O3-H13 -3°; O1-C2-C4-C5 -34°; C6-C7-B8-O9 -153°; C7-B8-O9-H20 4°; C7-B8-O10-H21 -1°; hydrogen bond O9-H···O12 2.00 Å, 0.129
- 4: O1-C2-O3-H13 -3°; O1-C2-C4-C5 -34°; C6-C7-B8-O9 134°; C7-B8-O9-H20 176°; C7-B8-O10-H21 -177°, 0.305
- 5: O1-C2-O3-H13 2°; O1-C2-C4-C5 126°; C6-C7-B8-O9 -45°; C7-B8-O9-H20 -178°; C7-B8-O10-H21 177°, 0.333

### O=C(O)[C@H]1CC[C@H](C(F)(F)F)C1=O

- 1: O1-C2-O3-H14 -171°; O1-C2-C4-C5 23°; C6-C7-C8-F9 174°; hydrogen bond O3-H···O13 1.87 Å, 0.000
- 2: O1-C2-O3-H14 -3°; O1-C2-C4-C5 -30°; C6-C7-C8-F9 -64°, 0.001
- 3: O1-C2-O3-H14 2°; O1-C2-C4-C5 124°; C6-C7-C8-F9 174°, 0.037
- 4: O1-C2-O3-H14 0°; O1-C2-C4-C5 -73°; C6-C7-C8-F9 60°, 0.038
- 5: O1-C2-O3-H14 -171°; O1-C2-C4-C5 15°; C6-C7-C8-F9 60°; hydrogen bond O3-H···O13 1.94 Å, 0.040

### O=C(O)[C@H]1CC[C@@H](C(F)(F)F)C1=O

- 1: O1-C2-O3-H14 -2°; O1-C2-C4-C5 -16°; C6-C7-C8-F9 65°, 0.000
- 2: O1-C2-O3-H14 -171°; O1-C2-C4-C5 16°; C6-C7-C8-F9 65°; hydrogen bond O3-H···O13 1.95 Å, 0.009
- 3: O1-C2-O3-H14 -3°; O1-C2-C4-C5 -27°; C6-C7-C8-F9 -61°, 0.024
- 4: O1-C2-O3-H14 2°; O1-C2-C4-C5 126°; C6-C7-C8-F9 58°, 0.046
- 5: O1-C2-O3-H14 2°; O1-C2-C4-C5 124°; C6-C7-C8-F9 -54°, 0.047

### O=C(O)[C@H]1CC[C@@H](CCl)C1=O

- 1: O1-C2-O3-H12 -171°; O1-C2-C4-C5 17°; C6-C7-C8-Cl9 -65°; hydrogen bond O3-H···O11 1.93 Å, 0.000
- 2: O1-C2-O3-H12 -172°; O1-C2-C4-C5 18°; C6-C7-C8-Cl9 57°; hydrogen bond O3-H···O11 1.95 Å, 0.006
- 3: O1-C2-O3-H12 0°; O1-C2-C4-C5 -79°; C6-C7-C8-Cl9 -66°, 0.012
- 4: O1-C2-O3-H12 -2°; O1-C2-C4-C5 -39°; C6-C7-C8-Cl9 -66°, 0.021
- 5: O1-C2-O3-H12 2°; O1-C2-C4-C5 123°; C6-C7-C8-Cl9 -68°, 0.053

### O=C(O)[C@H]1CC[C@H]([N+](=O)[O-])C1=O

- 1: O1-C2-O3-H13 -2°; O1-C2-C4-C5 -33°; C6-C7-N8-O9 -49°, 0.000
- 2: O1-C2-O3-H13 0°; O1-C2-C4-C5 -71°; C6-C7-N8-O9 117°, 0.011
- 3: O1-C2-O3-H13 -171°; O1-C2-C4-C5 22°; C6-C7-N8-O9 -57°; hydrogen bond O3-H···O12 1.91 Å, 0.022
- 4: O1-C2-O3-H13 -171°; O1-C2-C4-C5 15°; C6-C7-N8-O9 -93°; hydrogen bond O3-H···O12 1.95 Å, 0.025
- 5: O1-C2-O3-H13 2°; O1-C2-C4-C5 122°; C6-C7-N8-O9 -52°, 0.037

### O=C(O)[C@H]1CC[C@@H]([N+](=O)[O-])C1=O

- 1: O1-C2-O3-H13 -3°; O1-C2-C4-C5 -11°; C6-C7-N8-O9 -123°, 0.000
- 2: O1-C2-O3-H13 -172°; O1-C2-C4-C5 21°; C6-C7-N8-O9 -93°; hydrogen bond O3-H···O12 1.92 Å, 0.022
- 3: O1-C2-O3-H13 -171°; O1-C2-C4-C5 18°; C6-C7-N8-O9 50°; hydrogen bond O3-H···O12 1.95 Å, 0.025
- 4: O1-C2-O3-H13 -3°; O1-C2-C4-C5 -25°; C6-C7-N8-O9 -148°, 0.029
- 5: O1-C2-O3-H13 2°; O1-C2-C4-C5 127°; C6-C7-N8-O9 36°, 0.045